**Calculated geometry (gas phase, Å, at the energy minimum)**

Cc1ccc(N2C[C@@H]2N(C)C)cc1, C11H16N2

29
Cc1ccc(N2C[C@@H]2N(C)C)cc1
C 0.029 0.141 -3.871
H 0.077 2.242 3.342
H 0.443 -2.582 -1.986
H -0.913 0.544 -3.480
H -1.096 -1.813 2.688
C 1.015 -0.115 -1.677
H 1.061 2.037 -2.278
C -0.081 -1.937 -2.690
C -0.526 0.191 3.200
C -0.556 -0.703 0.944
C -0.099 1.408 2.675
H -0.750 -1.523 0.265
H 0.681 0.965 -4.149
H -1.549 -0.663 4.888
H 1.974 1.621 -0.750
H -0.197 -2.476 -3.629
C -0.712 0.002 4.679
N 0.698 -0.730 -2.918
C -0.753 -0.859 2.309
H 0.177 -0.437 5.133
H 1.600 -0.768 -1.036
C 1.221 1.334 -1.474
N 0.010 0.688 -0.964
H -0.184 -0.434 -4.769
H 0.429 2.533 0.921
C 0.106 1.576 1.309
C -0.121 0.520 0.431
H -1.079 -1.715 -2.287
H -0.902 0.952 5.175

Rotational constants (GHz): 2.198, 0.397, 0.350

C[S@@](=O)C[C@H](F)OC(F)(F)F, C4H6F4O2S

17
C[S@@](=O)C[C@H](F)OC(F)(F)F
H -3.270 0.957 -0.010
H -2.468 1.153 1.588
C 0.801 -0.235 -0.562
H -3.024 2.583 0.678
C -0.627 -0.032 -0.131
O -0.100 2.378 0.759
S -1.020 1.735 -0.209
F 3.195 -1.425 -1.121
H -0.743 -0.351 0.905
O 1.082 -1.606 -0.429
H -1.292 -0.591 -0.788
C 2.379 -1.922 -0.199
H 1.500 0.369 0.015
F 2.477 -3.236 -0.200
F 2.794 -1.465 0.983
F 0.931 0.111 -1.878
C -2.615 1.579 0.598

Rotational constants (GHz): 2.222, 0.427, 0.420

O=C(O)c1c[nH]c([N+](=O)[O-])n1, C4H3N3O4

14
O=C(O)c1c[nH]c([N+](=O)[O-])n1
H 1.149 0.801 -2.302
N 0.458 -0.355 -0.630
O 0.934 -3.082 -0.295
C 0.220 2.044 -1.237
C -0.715 0.890 0.850
O -0.193 -2.982 1.571
N -0.656 -0.397 1.290
H -1.219 1.675 1.382
C 0.054 -1.086 0.367
O 0.932 1.744 -2.329
C -0.022 0.896 -0.337
O -0.188 3.149 -1.008
H -1.045 -0.800 2.127
N 0.292 -2.497 0.550

Rotational constants (GHz): 3.047, 0.654, 0.538

O=C(CO)O/N=C/c1ccc(C(F)(F)F)cc1, C10H8F3NO3

25
O=C(CO)O/N=C/c1ccc(C(F)(F)F)cc1
O 3.782 -3.602 0.952
C -0.091 0.229 -0.872
C -1.476 1.746 -2.144
H 2.329 -1.420 2.578
O 2.410 -2.208 -0.049
H 1.470 -1.021 -1.802
H -1.760 2.188 -3.087
H -0.477 0.155 1.240
C -3.217 3.146 -1.005
C 2.248 -2.493 2.401
C -0.455 0.804 -2.088
F -4.236 2.814 -0.206
O 2.881 -3.220 3.414
C -2.133 2.108 -0.978
N 1.362 -1.304 0.228
C 0.988 -0.758 -0.864
H 0.060 0.514 -2.993
F -3.711 3.327 -2.232
H -2.300 1.826 1.145
F -2.764 4.334 -0.583
C -1.776 1.539 0.245
C -0.760 0.603 0.299
H 1.184 -2.732 2.350
H 3.560 -3.755 2.985
C 2.881 -2.820 1.069

Rotational constants (GHz): 1.477, 0.142, 0.132

CSc1cc(OCc2nc(C)ns2)ccc1S(N)(=O)=O, C11H13N3O3S3

33
CSc1cc(OCc2nc(C)ns2)ccc1S(N)(=O)=O
S -2.373 1.677 2.399
O -3.399 2.558 1.950
S 2.008 -2.742 -0.953
H 5.564 -0.934 0.993
H -2.462 -0.199 3.586
O -1.333 2.131 3.262
C 1.797 -0.367 -2.488
H -5.757 1.326 -0.742
H 5.647 -2.708 1.070
C -2.270 0.296 -0.042
H -2.067 -0.750 -1.901
C -0.208 1.180 0.859
H 2.100 0.672 -2.354
H 0.306 1.711 1.647
C 0.503 0.692 -0.234
H 6.286 -1.832 -0.335
C -0.180 0.000 -1.226
H 1.571 0.846 -0.276
N 3.379 -2.979 -0.068
H -4.296 1.589 -1.715
C 2.565 -1.234 -1.538
C 5.499 -1.855 0.416
H -4.433 2.314 -0.078
O 0.398 -0.533 -2.340
N -3.115 0.455 3.179
C -4.679 1.464 -0.705
C 4.169 -1.946 -0.249
C -1.578 0.991 0.968
C -1.557 -0.199 -1.123
H -3.826 0.019 2.602
H 2.011 -0.662 -3.513
S -4.012 -0.053 0.019
N 3.744 -0.929 -1.070

Rotational constants (GHz): 0.519, 0.133, 0.118